Calculated conformers (gas phase, atoms numbered as in the SMILES, hydrogens last, ±0.4 kJ/mol)

**C#CCOCB(O)O**

conformer: shape | relative energy (kJ/mol)
- 1: C2-C3-O4-C5 -66°; C3-O4-C5-B6 180°; O4-C5-B6-O7 -1°; C5-B6-O7-H14 0°; C5-B6-O8-H15 179°; hydrogen bond O7-H···O4 2.16 Å | 0.0
- 2: C2-C3-O4-C5 180°; C3-O4-C5-B6 -180°; O4-C5-B6-O7 0°; C5-B6-O7-H14 0°; C5-B6-O8-H15 -180°; hydrogen bond O7-H···O4 2.15 Å | 3.0
- 3: C2-C3-O4-C5 66°; C3-O4-C5-B6 -180°; O4-C5-B6-O7 2°; C5-B6-O7-H14 0°; C5-B6-O8-H15 0°; hydrogen bond O7-H···O4 2.16 Å | 10.5
- 4: C2-C3-O4-C5 180°; C3-O4-C5-B6 180°; O4-C5-B6-O7 1°; C5-B6-O7-H14 179°; C5-B6-O8-H15 -180° | 34.8
- 5: C2-C3-O4-C5 -179°; C3-O4-C5-B6 -74°; O4-C5-B6-O7 1°; C5-B6-O7-H14 -178°; C5-B6-O8-H15 179° | 36.8

**C[C@@H](c1cncc2ccccc12)[C@@H]1CC[C@H]2CNCN[C@H]2CC1**

- 1: C1-C2-C3-C4 26°; C1-C2-C13-C14 63°; C15 on C16 equatorial; C22 on C21 axial | 0.0
- 2: C1-C2-C3-C4 39°; C1-C2-C13-C14 -73°; C15 on C16 equatorial; C22 on C21 axial | 0.9
- 3: C1-C2-C3-C4 62°; C1-C2-C13-C14 -173°; C15 on C16 equatorial; C22 on C21 axial | 2.9
- 4: C1-C2-C3-C4 59°; C1-C2-C13-C14 -173°; C15 on C16 equatorial; C22 on C21 axial | 3.0
- 5: C1-C2-C3-C4 103°; C1-C2-C13-C14 -50°; C15 on C16 equatorial; C22 on C21 axial | 8.8

**OB(O)CSCc1ccccc1**

- 1: H13-O1-B2-O3 -2°; O1-B2-O3-H14 176°; O1-B2-C4-S5 -165°; B2-C4-S5-C6 83°; C4-S5-C6-C7 -62° | 0.0
- 2: H13-O1-B2-O3 -179°; O1-B2-O3-H14 -176°; O1-B2-C4-S5 167°; B2-C4-S5-C6 -83°; C4-S5-C6-C7 61° | 11.8
- 3: H13-O1-B2-O3 -179°; O1-B2-O3-H14 178°; O1-B2-C4-S5 -30°; B2-C4-S5-C6 161°; C4-S5-C6-C7 61° | 15.2
- 4: H13-O1-B2-O3 3°; O1-B2-O3-H14 -2°; O1-B2-C4-S5 97°; B2-C4-S5-C6 76°; C4-S5-C6-C7 62° | 21.7
- 5: H13-O1-B2-O3 5°; O1-B2-O3-H14 -7°; O1-B2-C4-S5 59°; B2-C4-S5-C6 73°; C4-S5-C6-C7 -62° | 25.9

**CC(=O)N/C(O)=C/C(=O)CN**

- 1: C1-C2-N4-C5 179°; C2-N4-C5-O6 -180°; N4-C5-O6-H16 -180°; C5-C7-C8-O9 0°; C7-C8-C10-N11 -179°; hydrogen bond O6-H···O9 1.57 Å | 0.0
- 2: C1-C2-N4-C5 178°; C2-N4-C5-O6 -179°; N4-C5-O6-H16 -179°; C5-C7-C8-O9 -1°; C7-C8-C10-N11 161°; hydrogen bond O6-H···O9 1.58 Å | 3.5
- 3: C1-C2-N4-C5 -179°; C2-N4-C5-O6 -177°; N4-C5-O6-H16 -180°; C5-C7-C8-O9 0°; C7-C8-C10-N11 -12°; hydrogen bond O6-H···O9 1.52 Å | 7.0
- 4: C1-C2-N4-C5 0°; C2-N4-C5-O6 0°; N4-C5-O6-H16 180°; C5-C7-C8-O9 0°; C7-C8-C10-N11 -180°; hydrogen bond O6-H···O9 1.53 Å | 7.2
- 5: C1-C2-N4-C5 0°; C2-N4-C5-O6 1°; N4-C5-O6-H16 180°; C5-C7-C8-O9 0°; C7-C8-C10-N11 16°; hydrogen bond O6-H···O9 1.47 Å | 9.0